Geometry, computed (isolated molecules, Å, at the energy minimum)

21
C8H12O
C 0.12 0.51 -1.63
O 2.25 -1.70 2.06
H 2.52 0.10 0.97
H -1.05 0.80 0.86
H -3.49 1.01 1.33
H 3.43 -2.86 0.73
C -1.78 0.67 0.05
C 3.39 -1.90 1.22
C 0.73 -0.41 -0.92
H 1.13 -2.37 -0.33
H 0.58 0.82 -2.56
H -2.91 2.46 0.50
C -1.18 1.17 -1.25
H -1.89 1.03 -2.07
C 1.34 -1.31 -0.20
H -3.82 1.24 -0.39
H -1.95 -0.41 -0.03
H -1.01 2.25 -1.18
H 4.32 -1.52 1.62
C -3.07 1.38 0.39
C 2.34 -0.96 0.84
SMILES: CCCC=C=C[C@@H]1CO1

39
C15H22N2
H 1.19 -4.49 2.19
H 0.65 6.02 -4.39
H -0.74 -2.85 3.80
H -0.92 5.53 -4.59
N 0.42 -1.15 0.20
C -0.57 2.30 -2.33
N -0.14 5.61 -3.94
C -0.85 3.46 -3.04
C 0.12 0.04 -0.44
H 1.60 -2.87 2.75
C 0.15 4.41 -3.27
C -0.07 -0.62 2.54
H -0.94 0.25 -0.50
C 1.15 -3.43 1.93
H 1.77 -3.31 1.04
H -1.16 -4.41 3.07
C -0.84 -3.79 0.48
C -0.40 -1.50 1.37
H -0.76 -4.87 0.66
H -0.29 -3.56 -0.43
H -1.43 -1.31 1.08
H -0.61 0.94 3.85
H -1.89 0.43 2.63
H 2.21 4.90 -2.92
C 1.42 4.17 -2.75
H -1.84 3.62 -3.44
C 1.02 0.87 -1.00
C -0.29 -3.01 1.67
C 0.70 2.06 -1.79
C -0.90 0.30 3.03
H 2.68 2.86 -1.64
C 1.68 3.02 -2.03
H 0.93 -0.72 2.96
H -1.89 -3.56 0.31
H 1.41 -1.26 0.37
H 2.08 0.66 -0.87
C -1.14 -3.33 2.90
H -2.16 -2.99 2.77
H -1.36 1.57 -2.20
SMILES: C=C[C@@H](N/C=C/c1ccc(N)cc1)C(C)(C)C

42
C12H24N4O2
H 0.12 2.63 -1.97
H -1.57 2.26 -3.73
H -2.26 -2.15 1.50
H -2.02 1.87 -1.22
H 0.12 2.14 -4.25
C -1.70 0.38 1.02
H 1.73 -2.72 -0.35
H 3.01 -1.18 -1.47
H -0.81 0.68 -3.93
H 0.49 3.01 2.48
C 2.47 -0.24 -1.59
H -0.73 -0.11 2.89
C -0.59 0.93 0.09
C -0.04 2.24 0.67
H 0.79 -2.64 -1.85
N 1.29 -1.70 1.93
H 3.17 0.52 -1.91
C -0.09 -1.59 -0.18
H -2.20 1.19 1.56
C -0.63 1.70 -3.60
N -2.03 -1.63 2.35
H 1.70 -0.38 -2.35
C -1.05 -0.61 1.98
O -1.34 -2.63 3.14
H -2.47 -0.12 0.42
H 1.82 -0.98 2.41
N -0.15 1.69 -2.23
O 2.55 0.77 0.54
H -1.53 0.26 -1.71
C 0.18 -1.12 1.24
C 0.46 -0.20 0.07
H -0.86 2.96 0.65
H 0.76 2.62 0.02
N 0.40 2.09 2.06
H 0.26 -3.66 -0.52
H -1.13 -1.62 -0.47
H 1.33 1.69 2.05
C 1.88 0.16 -0.27
H -1.87 -2.65 3.94
C -1.16 1.20 -1.30
C 0.73 -2.71 -0.77
H 0.95 -2.35 2.63
SMILES: CNC[C@@]1(CN)C[C@@H](NO)[C@@]2(N)[C@H](C)[C@@]12C(C)=O

27
C10H14O2S
H -0.33 -1.52 -4.36
H 0.03 2.55 0.40
H 2.35 1.43 0.05
H 0.68 0.20 2.28
H -1.00 -1.19 1.50
C -0.99 -0.66 0.55
C 2.95 1.64 2.05
C -1.41 -1.58 -0.54
H 0.33 -1.50 -1.76
C -1.34 -1.89 -4.17
H -0.61 1.91 3.34
C 2.26 0.90 1.00
H -1.71 0.16 0.63
C -0.67 -1.88 -1.60
H 2.72 -0.08 0.87
C -0.61 2.46 2.40
C 0.78 0.70 1.31
S -1.29 -3.04 -2.79
O 0.30 -0.16 0.28
H 3.98 2.79 3.72
H -2.40 -2.03 -0.46
C 0.03 1.99 1.33
H -1.69 -2.45 -5.03
C 3.49 2.25 2.94
O -2.70 -3.33 -2.43
H -2.02 -1.09 -3.92
H -1.13 3.41 2.39
SMILES: C#CC[C@@H](C=C)OC/C=C/[S@](C)=O